**Calculated binding of pairs of molecules (gas phase, best geometry found, against the relaxed molecules far apart, machine-learned potential, ±0.1 kcal/mol)**

pair: interaction energy (kcal/mol)
- Nc1cnc[nH]1 with trimethylamine, CN(C)C: -9.8